**Heats of reaction, computed (isolated molecules, 298.15 K, from a machine-learned potential, ±0.03 eV)**

reaction	type	ΔH (eV)	Gibbs energy of reaction (eV)
O=C(OO)c1ccc(F)o1 + chlorine (ClCl) = O=C(OO)c1cc(Cl)c(F)o1 + hydrogen chloride (Cl)	chlorination of the aromatic ring	-0.996	-0.978